Relaxed molecules: computed positions (Å); atoms in the order of the SMILES, hydrogens last

O=C(O)C(=O)CS

atom  x (Å)   y (Å)   z (Å)
O1    -1.545  -0.969  0.506
C2    -0.987  -0.664  -0.510
O3    -1.284  -1.160  -1.705
C4    0.142   0.379   -0.559
O5    0.598   0.681   -1.639
C6    0.606   0.926   0.753
S7    1.589   -0.354  1.590
H8    -0.694  -0.723  -2.341
H9    -0.232  1.214   1.381
H10   1.265   1.771   0.577
H11   0.541   -1.104  1.949

Cc1ccc(CN(C)[N+](=O)[O-])cc1

atom  x (Å)   y (Å)   z (Å)
C1    -2.458  -3.015  -0.060
C2    -1.384  -1.974  -0.198
C3    -0.245  -2.011  0.604
C4    0.764   -1.066  0.453
C5    0.659   -0.058  -0.502
C6    1.734   0.990   -0.630
N7    1.475   2.193   0.169
C8    1.407   2.043   1.614
N9    0.534   3.057   -0.352
O10   0.361   3.041   -1.563
O11   -0.019  3.811   0.434
C12   -0.477  -0.019  -1.311
C13   -1.483  -0.965  -1.155
H14   -2.249  -3.871  -0.703
H15   -2.525  -3.379  0.963
H16   -3.430  -2.616  -0.347
H17   -0.145  -2.787  1.352
H18   1.643   -1.119  1.084
H19   2.684   0.604   -0.266
H20   1.864   1.305   -1.660
H21   2.221   1.380   1.895
H22   0.459   1.611   1.937
H23   1.544   3.006   2.090
H24   -0.574  0.758   -2.057
H25   -2.359  -0.919  -1.789

COC[C@@H]1CC[C@H](OC(F)(F)F)C1=O

atom  x (Å)   y (Å)   z (Å)
C1    1.632   1.090   2.760
O2    1.015   0.893   1.508
C3    1.967   0.766   0.475
C4    1.234   0.396   -0.799
C5    0.075   1.340   -1.161
C6    -1.195  0.646   -0.644
C7    -0.915  -0.821  -0.917
O8    -1.652  -1.736  -0.112
C9    -2.744  -2.253  -0.682
F10   -3.347  -3.028  0.197
F11   -2.462  -2.985  -1.766
F12   -3.612  -1.311  -1.082
C13   0.576   -0.968  -0.617
O14   1.121   -1.979  -0.267
H15   2.267   0.240   3.019
H16   0.843   1.189   3.499
H17   2.241   1.999   2.758
H18   2.689   -0.021  0.718
H19   2.509   1.710   0.342
H20   1.976   0.319   -1.596
H21   0.018   1.463   -2.244
H22   0.202   2.326   -0.720
H23   -2.103  0.999   -1.126
H24   -1.281  0.783   0.432
H25   -1.056  -1.057  -1.977